## Computed reaction thermochemistry (gas phase, 298.15 K, ±3 kJ/mol)

reaction: type; heat of reaction (kJ/mol)
- CSCC(=O)C=CCO + C → C=CC(=O)CSC + CCO: exchange of groups with methane; 22
- CSCC(=O)C=CCO + O → CSCC(=O)CC(O)CO: addition of water to the C=C bond; -55
- CSCC(=O)C=CCO + Cl → CSCC(=O)CC(Cl)CO: addition of hydrogen chloride to the C=C bond; -65
- CSCC(=O)C=CCO + OO → CS(=O)CC(=O)C=CCO + O: oxidation of the sulfur atom with hydrogen peroxide; -216
- CSCC(=O)C=CCS + Br → CSCC(=O)C(Br)CCS: addition of hydrogen bromide to the C=C bond; -61
- CSCC(=O)C=CCS + C → CC=CC(=O)CSC + CS: exchange of groups with methane; 12
- CSCC(=O)C=CCS + O → CSCC(O)(O)C=CCS: hydration of the carbonyl group; -21
- CSCC(=O)C=CCS + [H][H] → CSCC(=O)CCCS: hydrogenation of the C=C bond; -123
- CSCC(=O)C=CCS(C)(=O)=O + Br → CSCC(=O)C(Br)CCS(C)(=O)=O: addition of hydrogen bromide to the C=C bond; -62
- CSCC(=O)C=CCS(C)(=O)=O + CO → COC(O)(C=CCS(C)(=O)=O)CSC: addition of methanol to the carbonyl group; -37
- CSCC(=O)C=CCS(C)(=O)=O + OO → CS(=O)CC(=O)C=CCS(C)(=O)=O + O: oxidation of the sulfur atom with hydrogen peroxide; -222
- CSCC(=O)C=CCS(C)(=O)=O + CN → CN=C(C=CCS(C)(=O)=O)CSC + O: imine formation with methylamine; -2
- CSCC(=O)C=CCc1ccccc1 + Cl → CSCC(=O)C(Cl)CCc1ccccc1: addition of hydrogen chloride to the C=C bond; -48
- CSCC(=O)C=CCc1ccccc1 + C → CC(=O)C=CCc1ccccc1 + CSC: exchange of groups with methane; 15
- CSCC(=O)C=CCc1ccccc1 + Br → CSCC(=O)C(Br)CCc1ccccc1: addition of hydrogen bromide to the C=C bond; -62
- CSCC(=O)C=CCc1ccccc1 + C#N → CSCC(O)(C#N)C=CCc1ccccc1: addition of hydrogen cyanide to the carbonyl group; -39
- CSCC=CC(=O)CC#N + Br → CSCCC(Br)C(=O)CC#N: addition of hydrogen bromide to the C=C bond; -54
- CSCC=CC(=O)CC#N + C#N → CSCC=CC(O)(C#N)CC#N: addition of hydrogen cyanide to the carbonyl group; -34
- CSCC=CC(=O)CC#N + O → CSCC=CC(=O)CC(N)=O: addition of water to the C≡N bond; -84
- CSCC=CC(=O)CC#N + C → CC=CCSC + N#CCC=O: exchange of groups with methane; 48
- CSCC=CC(=O)CC(C)(C)C + ClCl → CSCC=CC(=O)C(Cl)C(C)(C)C + Cl: chlorination of a saturated carbon; -120
- CSCC=CC(=O)CC(C)(C)C + CN → CN=C(C=CCSC)CC(C)(C)C + O: imine formation with methylamine; 2
- CSCC=CC(=O)CC(C)(C)C + CO → COC(O)(C=CCSC)CC(C)(C)C: addition of methanol to the carbonyl group; -16
- CSCC=CC(=O)CC(C)(C)C + Cl → CSCC(Cl)CC(=O)CC(C)(C)C: addition of hydrogen chloride to the C=C bond; -56